Conformers (computed, isolated molecules, atoms numbered as in the SMILES, hydrogens last, ±0.1 kcal/mol):

F[C@H]1C[C@H]1/C=C\c1ccco1:

conformer: shape, relative energy (kcal/mol)
1: C3-C4-C5-C6 -140°; C5-C6-C7-C8 -179°, 0.00
2: C3-C4-C5-C6 -117°; C5-C6-C7-C8 21°, 0.64

F[C@H]1C[C@@H]1/C=C/c1ccco1:

1: C3-C4-C5-C6 15°; C5-C6-C7-C8 -179°, 0.00
2: C3-C4-C5-C6 16°; C5-C6-C7-C8 4°, 1.24

F[C@H]1C[C@@H]1/C=C\c1ccco1:

1: C3-C4-C5-C6 143°; C5-C6-C7-C8 180°, 0.00
2: C3-C4-C5-C6 -139°; C5-C6-C7-C8 -5°, 0.41
3: C3-C4-C5-C6 -37°; C5-C6-C7-C8 177°, 3.00

C=CCC(=C)CO/C=C\CN:

1: C1-C2-C3-C4 -118°; C2-C3-C4-C5 -120°; C3-C4-C6-O7 51°; C4-C6-O7-C8 -174°; C6-O7-C8-C9 150°, 0.00
2: C1-C2-C3-C4 117°; C2-C3-C4-C5 -14°; C3-C4-C6-O7 -55°; C4-C6-O7-C8 -68°; C6-O7-C8-C9 155°, 0.03
3: C1-C2-C3-C4 -121°; C2-C3-C4-C5 7°; C3-C4-C6-O7 -55°; C4-C6-O7-C8 -71°; C6-O7-C8-C9 145°, 0.07
4: C1-C2-C3-C4 -116°; C2-C3-C4-C5 11°; C3-C4-C6-O7 -49°; C4-C6-O7-C8 -66°; C6-O7-C8-C9 168°, 0.13
5: C1-C2-C3-C4 -119°; C2-C3-C4-C5 -107°; C3-C4-C6-O7 -172°; C4-C6-O7-C8 78°; C6-O7-C8-C9 -164°, 0.29

CCC(C)(C)c1ccc(NO)cn1:

1: C1-C2-C3-C4 178°; C2-C3-C6-C7 -124°; C8-C9-N10-O11 29°; C9-N10-O11-H28 -123°, 0.00
2: C1-C2-C3-C4 -60°; C2-C3-C6-C7 -115°; C8-C9-N10-O11 33°; C9-N10-O11-H28 -124°, 1.10
3: C1-C2-C3-C4 179°; C2-C3-C6-C7 59°; C8-C9-N10-O11 -158°; C9-N10-O11-H28 -122°, 1.22
4: C1-C2-C3-C4 60°; C2-C3-C6-C7 0°; C8-C9-N10-O11 157°; C9-N10-O11-H28 123°, 1.88
5: C1-C2-C3-C4 61°; C2-C3-C6-C7 179°; C8-C9-N10-O11 32°; C9-N10-O11-H28 -125°, 2.45

O=C(Cl)CC(=O)[C@H]1CO1:

1: O1-C2-C4-C5 -10°; C2-C4-C5-O6 107°; C4-C5-C7-C8 -58°, 0.00
2: O1-C2-C4-C5 -13°; C2-C4-C5-O6 -84°; C4-C5-C7-C8 -43°, 0.16
3: O1-C2-C4-C5 0°; C2-C4-C5-O6 -101°; C4-C5-C7-C8 -67°, 0.30
4: O1-C2-C4-C5 -98°; C2-C4-C5-O6 -2°; C4-C5-C7-C8 -56°, 0.52